Isomers, calculated (gas phase, 298.15 K, ±1.4 kJ/mol):

C19H33F3OS:

isomer: enthalpy above the lowest of these (kJ/mol)
CSCC[C@@H]1CC[C@@H]2C[C@@H](OC(F)(F)F)C[C@H](C(C)(C)C)C[C@@H]2C1: 0
CSCC[C@@H]1CC[C@@H]2C[C@@H](OC(F)(F)F)C[C@@H](C(C)(C)C)C[C@@H]2C1: 3
CSCC[C@@H]1CC[C@@H]2C[C@H](OC(F)(F)F)C[C@H](C(C)(C)C)C[C@H]2C1: 5
CSCC[C@@H]1CC[C@@H]2C[C@@H](OC(F)(F)F)C[C@H](C(C)(C)C)C[C@H]2C1: 12

C3H6ClFOS:

C[S@@](=O)C[C@H](F)Cl: 0
C[S@@](=O)[C@@H](F)CCl: 15
C[S@@](=O)[C@@H](Cl)CF: 15

C12H15BF5N3O2S:

CC[C@@]1(C(F)F)CN[C@@H](B(O)O)[C@]1(/N=C/c1ccns1)C(F)(F)F: 0
CC[C@@]1(C(F)F)CN[C@H](B(O)O)[C@@]1(/N=C/c1ccns1)C(F)(F)F: 4
CC[C@@]1(C(F)F)CN[C@@H](B(O)O)[C@@]1(/N=C/c1ccns1)C(F)(F)F: 5
CC[C@@]1(C(F)F)CN[C@@H](B(O)O)[C@]1(/N=C\c1ccns1)C(F)(F)F: 56

C11H12FNO:

N#C[C@@H](CCCO)c1ccc(F)cc1: 0
C=C(F)CO/C=C\c1ccc(N)cc1: 98